Geometry (computed, gas phase, Å, at the energy minimum):

COC(=O)C/N=C\CC(F)(F)F, C6H8F3NO2

20
COC(=O)C/N=C\CC(F)(F)F C6H8F3NO2
O 0.7215 0.7540 -2.5459
N 0.0925 -1.8271 -0.1584
H 1.2780 2.7054 -2.1020
C -0.0394 -1.5188 1.0661
H 0.2847 0.3423 2.0435
C -1.4965 -0.4963 2.8059
H 1.5013 2.1414 -3.7819
F -0.9104 -1.1996 3.7828
H -1.2569 -0.4090 -0.9976
F -1.9328 0.6465 3.3452
H 0.2726 -2.2720 1.7850
H -0.3452 -1.3838 -2.1376
H 2.6135 1.6074 -2.4899
C 1.5908 1.8792 -2.7349
F -2.5739 -1.1877 2.4137
C -0.5559 -0.2354 1.6604
O 1.3961 0.6838 -0.4050
H -1.0776 0.3845 0.9366
C 0.7191 0.2580 -1.3042
C -0.2816 -0.8727 -1.1817

Rotational constants (GHz): 2.062, 0.392, 0.370

COC(=O)C/N=C/CC=O, C6H9NO3

19
COC(=O)C/N=C/CC=O C6H9NO3
H -0.5948 1.1547 1.2215
H 0.0965 3.4677 -2.1719
H 1.0842 -0.3264 1.3481
C 0.4411 -1.0818 0.8896
O 1.3836 -2.2969 3.2259
H -0.7927 2.3733 -3.2434
C -0.8748 3.0262 -2.3791
H 0.1747 -3.1563 0.4934
C 0.9467 -2.4854 0.8737
H -2.1193 0.7194 0.4362
O 0.4800 0.9803 -1.4548
H -1.6191 3.7953 -2.5465
C -0.5320 1.2773 -0.8785
H 1.7986 -2.5713 0.1903
O -1.3357 2.2857 -1.2420
C -1.0405 0.6074 0.3820
C 1.4062 -2.9677 2.2232
N -0.6847 -0.7964 0.3814
H 1.7821 -4.0052 2.2508

Rotational constants (GHz): 4.893, 0.470, 0.455

COC(=O)C/N=C\CC=O, C6H9NO3

19
COC(=O)C/N=C\CC=O C6H9NO3
O -1.5729 -1.4030 -3.3698
C -0.6442 2.2349 2.3890
H 2.2065 -0.0756 1.2977
C -0.2571 -1.6920 -1.3924
H -0.6455 3.0245 1.6432
O 0.3768 1.2731 2.0886
C 0.2828 0.7237 0.8740
C 1.3559 -0.3250 0.6706
H -0.5910 -1.6771 -0.3577
C -1.2862 -1.0045 -2.2673
O -0.5682 1.0066 0.0699
H 1.4487 -1.0000 -2.5865
C 1.0675 -0.9908 -1.5674
N 1.7912 -0.3963 -0.7093
H -0.1592 -2.7183 -1.7466
H 0.9413 -1.2692 1.0399
H -0.3932 2.6272 3.3669
H -1.7342 -0.0930 -1.8479
H -1.6191 1.7547 2.4051

Rotational constants (GHz): 2.553, 0.712, 0.589

COC(=O)C/N=C/CCN, C6H12N2O2

22
COC(=O)C/N=C/CCN C6H12N2O2
C -2.2550 0.9504 -1.1702
C 3.3231 -1.1669 1.7959
H -1.8279 0.3257 0.9089
N -0.9397 -0.8762 -2.3294
C -2.2397 -0.4245 -1.8649
H -2.9208 -0.3899 -2.7149
O 2.4579 -0.0283 1.8975
N -0.2634 1.4109 0.1142
C -1.4241 0.8993 0.0633
H -0.5483 -0.2006 -2.9728
H 4.1163 -0.9928 2.5130
H -2.6352 -1.1772 -1.1802
C 1.4012 -0.0594 1.0775
H -3.2847 1.2132 -0.9165
H 3.7231 -1.2453 0.7890
H -0.1261 0.8882 2.1755
H -0.2866 -0.9424 -1.5566
H 2.7782 -2.0759 2.0358
O 1.1837 -0.9468 0.2939
H 1.1168 1.9934 1.5720
C 0.5016 1.1367 1.3094
H -1.8506 1.7086 -1.8401

Rotational constants (GHz): 2.728, 0.654, 0.550

COC(=O)C/N=C\CCN, C6H12N2O2

22
COC(=O)C/N=C\CCN C6H12N2O2
C 1.7473 2.2114 -0.2839
C -1.3123 -0.0827 0.3874
H 1.0630 0.1941 -0.5571
H -1.4218 -4.1151 0.1607
H -2.3458 -3.9389 -1.3575
O -1.8433 -2.1909 -0.4930
H 0.9921 1.3236 2.3198
O 0.1088 -2.0315 0.6061
H 0.6851 3.6902 -1.2209
H 2.2232 2.8086 0.5036
H 2.4520 2.1499 -1.1121
C -1.5203 -3.5587 -0.7675
H -0.5879 -3.6231 -1.3220
N 0.5053 2.7944 -0.7889
C 1.4745 0.8053 0.2411
H 2.4105 0.3457 0.5627
C 0.5575 0.8709 1.4278
H -0.1358 2.9654 -0.0239
N -0.6637 0.5294 1.5319
H -2.3892 -0.0470 0.5288
H -1.0889 0.4300 -0.5536
C -0.9103 -1.5311 0.2104

Rotational constants (GHz): 2.739, 0.627, 0.622

COC(=O)C/N=C/CCc1ccccc1, C12H15NO2

30
COC(=O)C/N=C/CCc1ccccc1 C12H15NO2
H 3.1288 0.2482 3.3637
C -1.5730 -0.2104 0.6869
H 3.7255 0.5324 -0.9924
H -0.6816 -2.1393 -0.8750
H -0.6659 -0.6774 1.0500
H 2.3424 1.5236 -0.5048
O 3.8707 0.2624 1.4240
H 0.3431 1.0350 -1.2149
C -3.8826 1.0158 -0.2544
N 1.8795 -0.3192 -1.4673
C -2.0317 -0.5093 -0.5968
H 3.8910 -1.2600 2.8346
H -4.7840 1.4848 -0.6235
C 3.9456 -0.1761 2.7858
H -3.9549 2.0051 1.6508
C -3.1922 0.1137 -1.0566
C -1.2610 -1.4476 -1.4870
H -3.5620 -0.1154 -2.0487
C -3.4174 1.3082 1.0236
H 4.9012 0.1783 3.1533
O 1.8606 -0.7309 1.2970
H -1.9529 -2.0377 -2.0893
H 0.2453 -1.4317 -3.0421
C 2.7411 -0.0855 0.7919
C 0.6950 0.0957 -1.6569
C -0.2955 -0.7100 -2.4321
H -0.8688 -0.0511 -3.0879
C -2.2614 0.6926 1.4911
C 2.7095 0.4933 -0.6069
H -1.8943 0.9123 2.4841

Rotational constants (GHz): 0.998, 0.317, 0.261